Calculated enthalpies of homolysis (gas phase, 298.15 K, from a machine-learned potential, ±0.5 kcal/mol)

O=C(CF)c1cccc(O)c1:

bond	radicals formed	enthalpy of homolysis (kcal/mol)
C-H	O=C(CF)c1cc[c]c(O)c1 + hydrogen atom, [H]	114.0
C-H	O=C(CF)c1[c]c(O)ccc1 + hydrogen atom, [H]	113.1
C-H	O=C(CF)c1c[c]cc(O)c1 + hydrogen atom, [H]	113.1
C-H	O=C(CF)c1[c]ccc(O)c1 + hydrogen atom, [H]	112.6
C-O	O=C(CF)c1c[c]ccc1 + hydroxyl radical, [OH]	111.9
C-F	[CH2]C(=O)c1cccc(O)c1 + fluorine atom, [F]	102.4
C-C	O=[C]CF + Oc1c[c]ccc1	97.9
C-H	O=C([CH]F)c1cccc(O)c1 + hydrogen atom, [H]	90.7
O-H	[O]c1cccc(C(=O)CF)c1 + hydrogen atom, [H]	89.3
C-C	O=[C]c1cccc(O)c1 + [CH2]F	81.8

C=CC1CCC(N(C)C)CC1:

bond	radicals formed	enthalpy of homolysis (kcal/mol)
C-H	[CH]=CC1CCC(N(C)C)CC1 + hydrogen atom, [H]	111.0
C-H	C=[C]C1CCC(N(C)C)CC1 + hydrogen atom, [H]	107.9
C-C	vinyl radical, [CH]=C + CN(C)C1CC[CH]CC1	100.0
C-H	C=CC1[CH]CC(N(C)C)CC1 + hydrogen atom, [H]	99.1
C-H	C=CC1C[CH]C(N(C)C)CC1 + hydrogen atom, [H]	98.4
C-H	C=CC1CC[C](N(C)C)CC1 + hydrogen atom, [H]	92.3
C-H	[CH2]N(C)C1CCC(C=C)CC1 + hydrogen atom, [H]	91.0
C-H	C=C[C]1CCC(N(C)C)CC1 + hydrogen atom, [H]	83.7
C-N	C=CC1CC[CH]CC1 + C[N]C	77.4
C-N	C=CC1CCC([N]C)CC1 + methyl radical, [CH3]	76.2

OCC(O)C(O)B(O)O:

bond	radicals formed	enthalpy of homolysis (kcal/mol)
B-O	O[B]C(O)C(O)CO + hydroxyl radical, [OH]	152.5
O-H	[O]B(O)C(O)C(O)CO + hydrogen atom, [H]	116.0
O-H	[O]C(CO)C(O)B(O)O + hydrogen atom, [H]	107.7
O-H	[O]CC(O)C(O)B(O)O + hydrogen atom, [H]	105.3
O-H	[O]C(B(O)O)C(O)CO + hydrogen atom, [H]	101.5
C-H	O[CH]C(O)C(O)B(O)O + hydrogen atom, [H]	97.5
C-B	O[CH]C(O)CO + O[B]O	97.3
C-O	OC[CH]C(O)B(O)O + hydroxyl radical, [OH]	96.4
C-H	OC[C](O)C(O)B(O)O + hydrogen atom, [H]	96.3
C-O	hydroxyl radical, [OH] + [CH2]C(O)C(O)B(O)O	96.0
C-O	OCC(O)[CH]B(O)O + hydroxyl radical, [OH]	89.4
C-H	OCC(O)[C](O)B(O)O + hydrogen atom, [H]	85.5
C-C	[CH2]O + O[CH]C(O)B(O)O	85.2
C-C	O[CH]CO + O[CH]B(O)O	75.0

CP(C)C1NC1CCl:

bond	radicals formed	enthalpy of homolysis (kcal/mol)
C-H	CP(C)C1N[C]1CCl + hydrogen atom, [H]	105.0
C-H	CP(C)[C]1NC1CCl + hydrogen atom, [H]	98.9
C-H	[CH2]P(C)C1NC1CCl + hydrogen atom, [H]	98.1
C-H	CP(C)C1NC1[CH]Cl + hydrogen atom, [H]	96.2
C-C	CP(C)C1[CH]N1 + [CH2]Cl	95.8
N-H	CP(C)C1[N]C1CCl + hydrogen atom, [H]	95.5
C-Cl	[CH2]C1NC1P(C)C + chlorine atom, [Cl]	83.0
C-P	C[P]C + ClCC1[CH]N1	79.8
C-P	methyl radical, [CH3] + C[P]C1NC1CCl	74.9